**Oxidation of the C(=O)-H group with hydrogen peroxide with OO by substituent (calculated, gas phase, 298.15 K, ±0.8 kcal/mol)**

substituent: molecule; product; reaction enthalpy (kcal/mol)
- acetoxy: CC(=O)OCC(CC=O)OC(F)(F)F; CC(=O)OCC(CC(=O)O)OC(F)(F)F + O; -88.6
- hydroxymethyl: O=CCC(CCO)OC(F)(F)F; O=C(O)CC(CCO)OC(F)(F)F + O; -87.9
- 4-methylphenyl: Cc1ccc(CC(CC=O)OC(F)(F)F)cc1; Cc1ccc(CC(CC(=O)O)OC(F)(F)F)cc1 + O; -88.7
- ethynyl: C#CCC(CC=O)OC(F)(F)F; C#CCC(CC(=O)O)OC(F)(F)F + O; -89.2
- isopropenyl: C=C(C)CC(CC=O)OC(F)(F)F; C=C(C)CC(CC(=O)O)OC(F)(F)F + O; -87.9
- H: CC(CC=O)OC(F)(F)F; CC(CC(=O)O)OC(F)(F)F + O; -88.7
- ethyl: CCCC(CC=O)OC(F)(F)F; CCCC(CC(=O)O)OC(F)(F)F + O; -89.0